## Electron affinities of radicals (calculated, isolated molecules, 298.15 K, ±0.8 kcal/mol)

radical                                              anion                                                 electron affinity (kcal/mol)
C[CH]C(=O)c1cccc(C(C)=O)c1                           C[CH-]C(=O)c1cccc(C(C)=O)c1                           49.5
[CH2]C(=O)c1cccc(C(=O)CC)c1                          [CH2-]C(=O)c1cccc(C(=O)CC)c1                          53.6
[CH2]S(=O)(=O)c1ccc(C(N)=O)c(NS(=O)(=O)c2ccsc2NN)c1  [CH2-]S(=O)(=O)c1ccc(C(N)=O)c(NS(=O)(=O)c2ccsc2NN)c1  70.3
CS(=O)(=O)c1ccc(C([NH])=O)c(NS(=O)(=O)c2ccsc2NN)c1   CS(=O)(=O)c1ccc(C([NH-])=O)c(NS(=O)(=O)c2ccsc2NN)c1   89.6
CS(=O)(=O)c1ccc(C(N)=O)c([N]S(=O)(=O)c2ccsc2NN)c1    CS(=O)(=O)c1ccc(C(N)=O)c([N-]S(=O)(=O)c2ccsc2NN)c1    95.3
CS(=O)(=O)c1ccc(C(N)=O)c(NS(=O)(=O)c2ccsc2[N]N)c1    CS(=O)(=O)c1ccc(C(N)=O)c(NS(=O)(=O)c2ccsc2[N-]N)c1    58.7
CS(=O)(=O)c1ccc(C(N)=O)c(NS(=O)(=O)c2ccsc2N[NH])c1   CS(=O)(=O)c1ccc(C(N)=O)c(NS(=O)(=O)c2ccsc2N[NH-])c1   44.0